# Electron affinities of radicals (calculated, isolated molecules, 298.15 K, from a machine-learned potential, ±2 kJ/mol)

radical: anion; electron affinity (kJ/mol)
[C]#Cc1cnc(C=O)nc1: [C-]#Cc1cnc(C=O)nc1; 387